Computed bond strengths (gas phase, 298.15 K, ±0.4 kcal/mol)

N#CCC(N)CS:

| bond | radicals formed | bond dissociation enthalpy (kcal/mol) |
| --- | --- | --- |
| C-C | [C]#N + [CH2]C(N)CS | 121.6 |
| C-C | [CH2]C#N + N[CH]CS | 75.7 |
| C-N | N#CC[CH]CS + [NH2] (amino radical) | 87.2 |
| C-C | N#CC[CH]N + [CH2]S | 77.7 |
| C-S | [CH2]C(N)CC#N + [SH] (sulfanyl radical) | 75.8 |
| C-H | N#C[CH]C(N)CS + [H] (hydrogen atom) | 94.1 |
| C-H | N#CC[C](N)CS + [H] (hydrogen atom) | 90.1 |
| N-H | N#CCC([NH])CS + [H] (hydrogen atom) | 101.5 |
| C-H | N#CCC(N)[CH]S + [H] (hydrogen atom) | 93.0 |
| S-H | N#CCC(N)C[S] + [H] (hydrogen atom) | 87.2 |

C=NCC(C)=O:

| bond | radicals formed | bond dissociation enthalpy (kcal/mol) |
| --- | --- | --- |
| C-N | C=[N] + [CH2]C(C)=O | 66.7 |
| C-C | [CH2]N=C + C[C]=O (acetyl radical) | 70.3 |
| C-C | C=NC[C]=O + [CH3] (methyl radical) | 85.8 |
| C-H | [CH]=NCC(C)=O + [H] (hydrogen atom) | 97.9 |
| C-H | C=N[CH]C(C)=O + [H] (hydrogen atom) | 81.4 |
| C-H | [CH2]C(=O)CN=C + [H] (hydrogen atom) | 95.8 |